**Electron affinities of radicals (computed, gas phase, 298.15 K, ±0.4 kcal/mol)**

radical	anion	electron affinity (kcal/mol)
CS(=O)[CH]CN=O	CS(=O)[CH-]CN=O	48.5
[CH2]S(=O)CCN=O	[CH2-]S(=O)CCN=O	48.6
[CH2]C(=O)Oc1cccc2ccc(C(C)(C)C)cc12	[CH2-]C(=O)Oc1cccc2ccc(C(C)(C)C)cc12	52.4